Calculated reaction thermochemistry (isolated molecules, 298.15 K, from a machine-learned potential, ±2 kJ/mol)

| reaction | type | reaction enthalpy (kJ/mol) | ΔG (kJ/mol) |
| --- | --- | --- | --- |
| S=C=NCC1CO1 + chlorine, ClCl = S=C=NCC1OC1Cl + hydrogen chloride, Cl | chlorination of a saturated carbon | -121.4 | -119.1 |
| S=C=NCC1CO1 + chlorine, ClCl = S=C=NCC1(Cl)CO1 + hydrogen chloride, Cl | chlorination of a saturated carbon | -129.8 | -126.1 |
| S=C=NCC1CO1 + methane, C = methyloxirane, CC1CO1 + CN=C=S | exchange of groups with methane | 11.7 | 0.6 |
| S=C=NCC1CO1 + water, O = OCC(O)CN=C=S | opening of the epoxide with water | -99.9 | -55.8 |